Distorted molecules, computed positions (Å) and forces (eV/Å, ±0.009). Atoms in the order of the SMILES, hydrogens last

C#Cc1ccc([SiH3])[nH]1

Energy above the relaxed shape: 4.084 eV

{"atoms": ["C", "C", "C", "C", "C", "C", "Si", "N", "H", "H", "H", "H", "H", "H", "H"],
 "positions": [[3.547, -0.039, -0.444], [2.591, -0.165, -0.194], [1.228, -0.332, 0.149], [0.621, -1.185, 1.052], [-0.766, -0.931, 0.996], [-0.991, 0.073, 0.064], [-2.556, 0.883, -0.499], [0.242, 0.417, -0.435], [4.773, 0.115, -0.754], [1.133, -1.902, 1.669], [-1.529, -1.424, 1.573], [-2.183, 1.89, -1.515], [-3.245, 1.551, 0.62], [-3.48, -0.097, -1.1], [0.412, 1.121, -1.13]],
 "forces": [[43.221, 5.633, -11.215], [-38.143, -4.972, 9.91], [-0.479, -0.12, 0.196], [0.093, 0.104, -0.127], [-0.049, 0.059, -0.042], [-0.116, -0.033, 0.046], [0.042, -0.045, 0.021], [0.152, -0.084, 0.059], [-4.662, -0.582, 1.169], [-0.001, -0.002, 0.004], [-0.013, 0.001, 0.001], [-0.005, 0.004, -0.003], [-0.012, 0.012, -0.003], [-0.004, 0.014, -0.004], [-0.024, 0.012, -0.011]]}

Fc1ccc([C@H]2O[C@H]2c2ccco2)cc1

Energy above the relaxed shape: 2.093 eV

{"atoms": ["F", "C", "C", "C", "C", "C", "O", "C", "C", "C", "C", "C", "O", "C", "C", "H", "H", "H", "H", "H", "H", "H", "H", "H"],
 "positions": [[2.513, -2.964, -2.099], [1.467, -2.341, -1.472], [1.626, -2.191, -0.107], [0.533, -1.545, 0.509], [-0.654, -1.232, -0.091], [-1.808, -0.601, 0.511], [-1.696, -0.252, 1.899], [-1.89, 0.804, 1.012], [-0.605, 1.688, 0.848], [0.502, 1.685, 1.479], [1.25, 2.798, 0.891], [0.354, 3.413, -0.063], [-0.8, 2.761, -0.071], [-0.733, -1.581, -1.569], [0.301, -2.122, -2.105], [2.493, -2.448, 0.363], [0.603, -1.339, 1.63], [-2.809, -1.018, 0.254], [-2.762, 1.32, 1.006], [0.952, 1.082, 2.186], [2.237, 3.217, 1.064], [0.388, 4.23, -0.69], [-1.67, -1.273, -2.001], [0.288, -2.325, -3.265]],
 "forces": [[-0.806, 0.539, -0.3], [3.086, -1.935, 2.306], [-3.158, 1.675, -2.194], [0.4, 0.072, 3.361], [0.719, -1.077, -4.242], [-1.688, 0.362, 0.824], [-0.45, -0.478, 0.524], [5.505, -0.136, -1.219], [-7.609, -0.685, -2.132], [4.562, 2.753, -0.432], [-1.806, 2.185, -2.438], [2.711, -2.513, 3.595], [-0.122, -2.336, 1.338], [-3.832, 3.156, 6.302], [1.865, -1.653, -7.287], [1.998, -0.576, 1.236], [-0.06, -0.273, -1.621], [0.89, 0.088, 0.156], [-2.681, 1.292, 0.139], [0.109, -1.343, 1.235], [-0.244, -0.509, 0.251], [0.435, 1.539, -1.063], [0.074, -0.361, -0.716], [0.101, 0.217, 2.376]]}

COC/C(C)=C\C(C)=O

Energy above the relaxed shape: 0.260 eV

{"atoms": ["C", "O", "C", "C", "C", "C", "C", "C", "O", "H", "H", "H", "H", "H", "H", "H", "H", "H", "H", "H", "H"],
 "positions": [[2.607, -1.711, 1.33], [1.61, -0.716, 1.471], [0.852, -0.631, 0.324], [-0.193, 0.46, 0.555], [-0.242, 1.147, 1.888], [-1.093, 0.827, -0.413], [-1.19, 0.242, -1.744], [-2.269, 0.759, -2.606], [-0.426, -0.683, -2.074], [2.164, -2.715, 1.075], [3.199, -1.769, 2.199], [3.267, -1.484, 0.471], [1.436, -0.363, -0.557], [0.367, -1.542, 0.056], [0.738, 1.609, 2.038], [-0.368, 0.41, 2.678], [-0.964, 1.897, 1.929], [-1.846, 1.594, -0.162], [-2.136, 1.806, -2.835], [-3.233, 0.682, -2.124], [-2.285, 0.206, -3.541]],
 "forces": [[-0.696, -0.617, -1.96], [1.077, -0.764, 0.814], [-0.902, 1.822, -0.273], [-1.009, 0.082, -1.14], [1.846, -1.287, -0.333], [0.227, 0.326, 1.214], [1.458, -1.499, 0.624], [-0.309, -0.125, -1.105], [-0.995, 1.086, -0.146], [0.194, 0.802, 0.493], [0.423, 0.004, 1.115], [-0.168, 0.126, 0.296], [0.296, 0.071, -0.084], [-0.437, -0.922, -0.022], [-0.061, -0.053, 0.233], [-0.042, 0.102, 0.084], [-1.325, 1.032, 0.001], [0.52, -0.375, -0.104], [0.197, 0.346, 0.035], [-0.242, -0.137, 0.252], [-0.051, -0.021, 0.01]]}

C=C[C@H](O/C=C/C(=C)C)C(C)C

Energy above the relaxed shape: 4.773 eV

{"atoms": ["C", "C", "C", "O", "C", "C", "C", "C", "C", "C", "C", "C", "H", "H", "H", "H", "H", "H", "H", "H", "H", "H", "H", "H", "H", "H", "H", "H", "H", "H"],
 "positions": [[1.86, 0.508, 1.647], [0.608, 0.409, 1.986], [-0.509, 0.603, 1.028], [-0.02, 0.836, -0.176], [0.341, -0.041, -1.039], [0.608, -1.342, -0.822], [1.111, -2.36, -1.852], [1.344, -3.727, -1.549], [1.368, -1.727, -3.257], [-1.508, 1.403, 1.615], [-2.771, 1.428, 0.545], [-0.989, 2.862, 1.439], [2.753, 0.425, 2.644], [2.118, 0.994, 0.761], [0.398, -0.132, 2.89], [-0.974, -0.531, 0.87], [0.606, 0.331, -2.097], [0.561, -1.752, 0.192], [1.666, -4.369, -2.236], [1.178, -4.061, -0.511], [2.225, -1.062, -3.217], [1.752, -2.557, -3.706], [0.522, -1.454, -3.606], [-1.854, 1.116, 2.506], [-2.608, 1.674, -0.47], [-3.234, 0.393, 0.551], [-3.568, 2.091, 0.994], [-1.746, 3.602, 1.971], [-0.144, 2.947, 2.14], [-0.792, 3.267, 0.549]],
 "forces": [[3.967, 0.529, 4.453], [-0.596, -1.669, 0.615], [0.782, -8.469, 2.044], [-0.52, 5.256, -2.056], [2.01, -2.619, -3.73], [0.663, -2.23, 0.154], [-0.057, -0.01, 0.999], [-1.998, 6.023, 2.779], [5.119, -2.626, 5.263], [-2.676, 5.674, -8.183], [-1.501, -1.768, 3.654], [-2.168, 0.405, 7.714], [-2.7, -0.006, -3.569], [0.897, 0.413, -1.29], [-0.471, 0.311, 0.572], [0.651, 2.097, 0.932], [-0.838, -0.005, 1.931], [-0.204, 0.217, -0.266], [1.282, -2.415, -2.675], [0.044, 0.118, -0.73], [-0.544, 0.718, 0.043], [0.738, -2.082, -2.259], [-5.354, 2.466, -2.807], [-0.838, -0.889, 3.406], [0.824, 0.532, -0.754], [0.455, 0.967, -0.095], [0.865, -0.493, -0.673], [1.155, -1.395, -1.19], [0.266, 0.281, -0.624], [0.746, 0.67, -3.656]]}

C[Si](C)(C)CC(=O)Oc1ccccc1

Energy above the relaxed shape: 8.228 eV

{"atoms": ["C", "Si", "C", "C", "C", "C", "O", "O", "C", "C", "C", "C", "C", "C", "H", "H", "H", "H", "H", "H", "H", "H", "H", "H", "H", "H", "H", "H", "H", "H"],
 "positions": [[-0.439, 2.853, -1.272], [-1.45, 1.41, -1.142], [-3.276, 1.814, -1.908], [-0.84, 0.009, -2.285], [-1.791, 0.804, 0.567], [-0.491, 0.363, 1.025], [0.244, 1.049, 1.703], [-0.347, -0.798, 0.765], [0.939, -1.519, 1.268], [0.898, -2.692, 2.013], [2.13, -3.343, 2.26], [3.425, -2.947, 1.97], [3.284, -1.699, 0.997], [2.135, -0.954, 0.833], [-0.334, 3.073, -2.251], [0.581, 2.654, -0.796], [-0.866, 3.807, -0.692], [-3.846, 0.965, -1.879], [-3.173, 2.175, -2.832], [-3.679, 2.567, -1.349], [-0.61, 0.301, -3.292], [-1.425, -0.78, -2.244], [0.234, -0.205, -1.958], [-2.398, 0.043, 0.516], [-2.079, 1.647, 1.2], [0.032, -3.032, 2.279], [2.198, -4.098, 2.95], [4.127, -3.235, 2.066], [4.281, -1.083, 0.861], [2.239, -0.076, 0.309]],
 "forces": [[1.325, 2.282, 5.173], [-3.959, -1.092, -2.675], [3.952, -1.025, 2.855], [4.863, 4.179, 1.32], [2.685, 4.908, -0.181], [-1.007, 6.806, 3.717], [0.965, 0.653, 0.048], [3.893, -10.887, -0.684], [-1.488, 1.061, -0.808], [4.857, 3.169, -2.855], [1.497, 0.575, 0.786], [-30.642, 16.498, -9.046], [3.91, -0.357, 3.504], [0.503, -2.834, 0.461], [0.543, 0.976, -3.233], [-1.165, 0.375, -0.717], [0.814, -2.112, -1.294], [-1.52, -2.067, 0.023], [0.419, 1.122, -3.819], [-1.358, 1.881, 1.708], [-0.635, 0.463, -0.634], [-2.553, -3.938, 0.175], [-1.348, -0.406, 0.027], [-3.57, -3.73, -0.091], [-0.342, -0.283, -0.233], [-4.729, -2.272, 1.795], [-1.038, -2.292, 1.472], [27.384, -11.982, 4.477], [-1.938, -1.544, -0.343], [-0.313, 1.874, -0.93]]}

COc1ccnc(C2CC2)n1

Energy above the relaxed shape: 0.504 eV

{"atoms": ["C", "O", "C", "C", "C", "N", "C", "C", "C", "C", "N", "H", "H", "H", "H", "H", "H", "H", "H", "H", "H"],
 "positions": [[1.793, -1.217, -2.725], [1.672, 0.161, -2.436], [0.99, 0.616, -1.399], [0.889, 1.942, -1.119], [0.155, 2.305, 0.0], [-0.407, 1.393, 0.759], [-0.297, 0.093, 0.453], [-0.905, -0.928, 1.261], [-2.238, -0.589, 1.9], [-1.034, -0.7, 2.782], [0.415, -0.34, -0.585], [2.404, -1.293, -3.634], [2.205, -1.734, -1.874], [0.765, -1.614, -2.908], [1.389, 2.664, -1.766], [0.055, 3.289, 0.278], [-0.82, -1.894, 0.904], [-2.94, -1.38, 1.943], [-2.624, 0.407, 1.727], [-0.88, -1.528, 3.361], [-0.625, 0.271, 3.114]],
 "forces": [[-1.479, -0.333, -0.159], [0.769, 1.374, -0.836], [-1.012, -3.372, 1.662], [0.49, 1.693, -0.709], [0.761, -2.529, -1.142], [-1.273, -0.303, 1.513], [1.49, 1.264, -1.31], [-1.281, 1.541, 1.848], [0.546, 0.337, 0.348], [0.016, 2.659, -2.109], [0.61, 0.803, -1.377], [-0.188, 0.08, 0.525], [0.28, -0.267, 0.072], [0.874, 0.047, 0.039], [-0.25, -0.144, 0.269], [-0.261, 2.111, 0.6], [0.406, -1.647, -0.526], [-0.591, -0.5, -0.033], [0.06, -0.146, -0.012], [0.208, -1.816, 1.461], [-0.177, -0.851, -0.123]]}